**Calculated enthalpies of isomers of C10H9NS (isolated molecules, 298.15 K, ±2 kJ/mol)**

| isomer | ΔH relative to the lowest isomer listed (kJ/mol) |
| --- | --- |
| Cc1csc(-c2ccccc2)n1 | 0.0 |
| CSc1cccc2cccnc12 | 21.7 |
| N#CC1=CCC[C@H]1c1cccs1 | 103.2 |